Reaction energies (computed, gas phase, 298.15 K, from a machine-learned potential, ±2 kJ/mol)

reaction	ΔH (kJ/mol)
NCCC=CO + C = CC=CO + CCN	31.3
C=CCOC(=O)C(O)O + ClCl = C=CC(Cl)OC(=O)C(O)O + Cl	-123.3
C=CC(CF)N=C=O + O = O=C=NC(CF)CCO	-40.6
CC(=O)CC(=N)C(=O)O + CO = COC(=O)C(=N)CC(C)=O + O	-19.1
BrC1OC1C1CCC1 + ClCl = ClC1(Br)OC1C1CCC1 + Cl	-111.0
CC=C(C)CC + C = CC + CC=C(C)C	7.9
CC(=O)C1SC1(N)F + CN = CN=C(C)C1SC1(N)F + O	-6.9
O=C(F)CCCl + C = CCC(=O)F + CCl	9.8
O=CCOC[SiH3] + NO = ON=CCOC[SiH3] + O	-57.8
CC(C)(C)CCCCN + ClCl = CC(C)(C)CCC(Cl)CN + Cl	-137.4
NC1(C(F)(F)F)CCC1 + [H][H] = CCC(C)(N)C(F)(F)F	-143.5
C=CC(=C)C=CCF + O = C=CC(=C)CC(O)CF	-47.3